## Enthalpies of isomers, calculated (gas phase, 298.15 K)

### C10H14N2O2S (±0.7 kcal/mol)

isomer	ΔH relative to the lowest isomer listed (kcal/mol)
CN(C)CSCc1ccc([N+](=O)[O-])cc1	73.7
CO/C(Cc1ccncc1)=N/C[S@](C)=O	34.7
CN(Cc1ccncc1)C(=O)C[S@](C)=O	17.9
C/N=C(\Cc1ccc(N)cc1)S(C)(=O)=O	19.9
NCNS(=O)(=O)c1cccc(C2CC2)c1	29.1
O=C(C[C@@H]1CC[C@@H](O)CC1)c1ncns1	0.0

### C10H16N2OS (±0.2 kcal/mol)

isomer	ΔH relative to the lowest isomer listed (kcal/mol)
C[C@]12NCC[C@H]1[C@@H]1S[C@H](C=O)C[C@H]1N2	11.2
C[C@]12NCC[C@H]1[C@H]1S[C@H](C=O)C[C@H]1N2	3.9
C[C@]12NCC[C@H]1[C@@H]1S[C@H](C=O)C[C@@H]1N2	0.0
C[C@]12NCC[C@H]1[C@H]1S[C@@H](C=O)C[C@H]1N2	4.1

### C12H22N2O (±0.2 kcal/mol)

isomer	ΔH relative to the lowest isomer listed (kcal/mol)
CC(=O)N[C@H]1CCC[C@@H]2CC[C@H]2CN1C	0.9
CC(=O)N[C@H]1CCC[C@H]2CC[C@@H]2CN1C	0.0
CC(=O)N[C@H]1CCC[C@@H]2CC[C@@H]2CN1C	1.7
CC(=O)N[C@H]1CCC[C@H]2CC[C@H]2CN1C	1.5

### C7H14N4O2 (±0.6 kcal/mol)

isomer	ΔH relative to the lowest isomer listed (kcal/mol)
N#C[C@]1(NCCNO)N[C@@H]1CCO	76.4
CC(=O)NN1CCN(C(N)=O)CC1	0.0

### C6H12N2O2S (±0.5 kcal/mol)

isomer	ΔH relative to the lowest isomer listed (kcal/mol)
CC(=O)ON1CCN(S)CC1	47.3
CSN1CCN(C(=O)O)CC1	0.0

### C15H21N7O2 (±0.3 kcal/mol)

isomer	ΔH relative to the lowest isomer listed (kcal/mol)
CO[C@H]1C[C@H]1/N=C\c1ncnc(CNc2nnno2)c1C(C)(C)C	2.8
CO[C@H]1C[C@H]1/N=C/c1ncnc(CNc2nnno2)c1C(C)(C)C	0.6
CO[C@H]1C[C@@H]1/N=C\c1ncnc(CNc2nnno2)c1C(C)(C)C	0.5
CO[C@H]1C[C@@H]1/N=C/c1ncnc(CNc2nnno2)c1C(C)(C)C	0.0

### C9H12OSi (±0.2 kcal/mol)

isomer	ΔH relative to the lowest isomer listed (kcal/mol)
O[C@H]([SiH3])/C=C\c1ccccc1	1.9
O[C@H]([SiH3])/C=C/c1ccccc1	0.0

### C14H21N7O (±0.3 kcal/mol)

isomer	ΔH relative to the lowest isomer listed (kcal/mol)
CCc1nnc(/N=C\N2CCC[C@]3(C#N)OCN[C@@H]23)n1CC	11.4
CCc1nnc(/N=C\N2CCC[C@]3(C#N)OCN[C@H]23)n1CC	2.7
CCc1nnc(/N=C/N2CCC[C@]3(C#N)OCN[C@@H]23)n1CC	4.4
CCc1nnc(/N=C/N2CCC[C@]3(C#N)OCN[C@H]23)n1CC	0.0